# Calculated bond strengths of CC(C=O)NC(=O)c1ccccc1 (gas phase, 298.15 K, ±2 kJ/mol)

| bond | radicals formed | bond dissociation enthalpy (kJ/mol) |
| --- | --- | --- |
| C-C | [CH3] + O=C[CH]NC(=O)c1ccccc1 | 296 |
| C-C | C[CH]NC(=O)c1ccccc1 + [CH]=O | 326 |
| C-H | C[C](C=O)NC(=O)c1ccccc1 + [H] | 329 |
| C-N | C[CH]C=O + [NH]C(=O)c1ccccc1 | 361 |
| C-H | CC([C]=O)NC(=O)c1ccccc1 + [H] | 384 |
| C-N | CC([NH])C=O + O=[C]c1ccccc1 | 411 |
| C-C | CC(C=O)N[C]=O + [c]1ccccc1 | 427 |
| C-H | [CH2]C(C=O)NC(=O)c1ccccc1 + [H] | 432 |
| N-H | CC(C=O)[N]C(=O)c1ccccc1 + [H] | 452 |
| C-H | CC(C=O)NC(=O)c1[c]cccc1 + [H] | 465 |
| C-H | CC(C=O)NC(=O)c1c[c]ccc1 + [H] | 472 |
| C-H | CC(C=O)NC(=O)c1cc[c]cc1 + [H] | 472 |